**Calculated conformers (gas phase, atoms numbered as in the SMILES, hydrogens last, ±0.004 eV)**

CC(C)(C)c1cccc(NC[N+](=O)[O-])c1

conformer,shape,relative energy (eV)
1,C1-C2-C5-C6 0°; C8-C9-N10-C11 -170°; C9-N10-C11-N12 64°; N10-C11-N12-O13 -149°,0.000
2,C1-C2-C5-C6 -60°; C8-C9-N10-C11 -11°; C9-N10-C11-N12 -66°; N10-C11-N12-O13 -29°,0.013
3,C1-C2-C5-C6 -4°; C8-C9-N10-C11 -52°; C9-N10-C11-N12 -69°; N10-C11-N12-O13 -24°,0.044

CC(C)(C)c1cccc(NCc2ccccc2)c1

conformer,shape,relative energy (eV)
1,C1-C2-C5-C6 2°; C8-C9-N10-C11 -163°; C9-N10-C11-C12 -77°; N10-C11-C12-C13 -28°,0.000
2,C1-C2-C5-C6 1°; C8-C9-N10-C11 -20°; C9-N10-C11-C12 82°; N10-C11-C12-C13 -156°,0.041
3,C1-C2-C5-C6 179°; C8-C9-N10-C11 17°; C9-N10-C11-C12 173°; N10-C11-C12-C13 -126°,0.044